Proton affinities, calculated (isolated molecules, 298.15 K, ±0.5 kcal/mol)

OB(O)OCC1CC1:

ion formed         atom  proton affinity (kcal/mol)
OB(O)[OH+]CC1CC1   O     194.8
OB([OH2+])OCC1CC1  O     187.9

COc1cccc(OC(=O)C2CCCC2(O)Cl)c1:

ion formed                          atom  proton affinity (kcal/mol)
COc1cccc(OC(=[OH+])C2CCCC2(O)Cl)c1  O     208.3
COc1cccc([OH+]C(=O)C2CCCC2(O)Cl)c1  O     193.6
C[OH+]c1cccc(OC(=O)C2CCCC2(O)Cl)c1  O     186.7

CCNS(=O)(=O)c1cccc(C(C)C)c1:

ion formed                       atom  proton affinity (kcal/mol)
CCNS(=O)(=[OH+])c1cccc(C(C)C)c1  O     201.7

CC(=O)CC(=O)CC(=O)OO:

ion formed                atom  proton affinity (kcal/mol)
CC(=[OH+])CC(=O)CC(=O)OO  O     201.9
CC(=O)CC(=O)CC(=[OH+])OO  O     201.0

C=CS(=O)(=O)CCc1ccco1:

ion formed                 atom  proton affinity (kcal/mol)
C=CS(=O)(=[OH+])CCc1ccco1  O     203.6

CC(=O)CNC(=O)OCC1CC1:

ion formed                atom  proton affinity (kcal/mol)
CC(=O)CNC(=[OH+])OCC1CC1  O     215.6